Calculated electron affinities of radicals (gas phase, 298.15 K, machine-learned potential, ±2 kJ/mol)

radical,anion,electron affinity (kJ/mol)
[CH2]C(=O)NCSC(=O)C[N+](=O)[O-],[CH2-]C(=O)NCSC(=O)C[N+](=O)[O-],212.3
CC(=O)[N]CSC(=O)C[N+](=O)[O-],CC(=O)[N-]CSC(=O)C[N+](=O)[O-],345.2
[CH2]C(=O)NCSC(=O)Cc1ccc(Cl)cc1,[CH2-]C(=O)NCSC(=O)Cc1ccc(Cl)cc1,197.9
CC(=O)[N]CSC(=O)Cc1ccc(Cl)cc1,CC(=O)[N-]CSC(=O)Cc1ccc(Cl)cc1,311.2
CC(=O)NCSC(=O)[CH]c1ccc(Cl)cc1,CC(=O)NCSC(=O)[CH-]c1ccc(Cl)cc1,267.9
[CH2]C(=O)NCSC(C)=O,[CH2-]C(=O)NCSC(C)=O,176.9
CC(=O)[N]CSC(C)=O,CC(=O)[N-]CSC(C)=O,302.6
[CH2]C(=O)SCNC(C)=O,[CH2-]C(=O)SCNC(C)=O,247.4
[CH2]C(=O)OCC(=O)SCC(C)(C)C,[CH2-]C(=O)OCC(=O)SCC(C)(C)C,212.6
CC(=O)O[CH]C(=O)SCC(C)(C)C,CC(=O)O[CH-]C(=O)SCC(C)(C)C,218.4
[CH2]C(=O)SCB(O)O,[CH2-]C(=O)SCB(O)O,250.7
CC(=O)SCB([O])O,CC(=O)SCB([O-])O,297.1
[CH2]C(=O)SCBr,[CH2-]C(=O)SCBr,249.2
[CH2]C(=O)SCC(C)(C)C,[CH2-]C(=O)SCC(C)(C)C,212.4
[CH2]C(=O)SCC(F)(F)F,[CH2-]C(=O)SCC(F)(F)F,246.7
[CH2]C(=O)SCC(F)F,[CH2-]C(=O)SCC(F)F,241.0
[CH2]C(=O)SCC1CCC1,[CH2-]C(=O)SCC1CCC1,209.9
[CH2]C(=O)SCCC#N,[CH2-]C(=O)SCCC#N,248.9